# Bond dissociation enthalpies of NCC(N)=O, computed (isolated molecules, 298.15 K, machine-learned potential, ±1.7 kJ/mol)

bond	radicals formed	bond dissociation enthalpy (kJ/mol)
N-H	[NH]C(=O)CN + hydrogen atom ([H])	474
N-H	[NH]CC(N)=O + hydrogen atom ([H])	417
C-N	NC[C]=O + amino radical ([NH2])	416
C-N	amino radical ([NH2]) + [CH2]C(N)=O	352
C-H	N[CH]C(N)=O + hydrogen atom ([H])	346
C-C	[CH2]N + N[C]=O	342